## Calculated isomers of C15H27N3O3S2 (isolated molecules, 298.15 K, ±0.014 eV)

| isomer | enthalpy above the lowest of these (eV) |
| --- | --- |
| CC(C)(C)[C@@H]1CCCC[C@@H]([C@@H](O)Nc2cnsc2S(N)(=O)=O)C1 | 0.000 |
| CC(C)(C)[C@@H]1CCCC[C@H]([C@H](O)Nc2cnsc2S(N)(=O)=O)C1 | 0.018 |
| CC(C)(C)[C@@H]1CCCC[C@H]([C@@H](O)Nc2cnsc2S(N)(=O)=O)C1 | 0.038 |
| CC(C)(C)[C@@H]1CCCC[C@@H]([C@H](O)Nc2cnsc2S(N)(=O)=O)C1 | 0.084 |